# Computed reaction thermochemistry (gas phase, 298.15 K, ±0.9 kcal/mol)

| reaction | reaction enthalpy (kcal/mol) |
| --- | --- |
| CC(C)(C)c1cc2ccc(S)cc2o1 + ClCl = CC(C)(C)c1oc2cc(S)ccc2c1Cl + Cl | -25.0 |
| CC(C)(C)c1cc2ccc(S)cc2o1 + ClCl = CC(C)(CCl)c1cc2ccc(S)cc2o1 + Cl | -28.2 |
| CC(C)(C)c1cc2ccc(S)cc2o1 + ClCl = CC(C)(C)c1cc2c(Cl)cc(S)cc2o1 + Cl | -29.5 |
| CC(C)(C)c1cc2ccc(S)cc2o1 + O[N+](=O)[O-] = CC(C)(C)c1cc2c([N+](=O)[O-])cc(S)cc2o1 + O | -30.5 |
| CC(C)(C)c1cc2ccc(S)cc2o1 + C = CC(C)C + Cc1cc2ccc(S)cc2o1 | 4.7 |
| CC(C)(C)c1cc2ccc(S)cc2o1 + O[N+](=O)[O-] = CC(C)(C)c1cc2ccc(S)c([N+](=O)[O-])c2o1 + O | -24.4 |
| CC(C)(C)c1cc2ccc([N+](=O)[O-])cc2o1 + C = CC(C)C + Cc1cc2ccc([N+](=O)[O-])cc2o1 | 4.8 |
| CC(C)(C)c1cc2ccc([N+](=O)[O-])cc2o1 + ClCl = CC(C)(CCl)c1cc2ccc([N+](=O)[O-])cc2o1 + Cl | -28.0 |
| CC(C)(C)c1cc2ccc([N+](=O)[O-])cc2o1 + C = CC + CC(C)c1cc2ccc([N+](=O)[O-])cc2o1 | 5.4 |
| CC(C)(C)c1cc2ccc([N+](=O)[O-])cc2o1 + O[N+](=O)[O-] = CC(C)(C)c1cc2ccc([N+](=O)[O-])c([N+](=O)[O-])c2o1 + O | -16.6 |
| CC(C)(C)c1cc2ccc([N+](=O)[O-])cc2o1 + ClCl = CC(C)(C)c1cc2cc(Cl)c([N+](=O)[O-])cc2o1 + Cl | -21.3 |
| CC(C)(C)c1cc2ccc([N+](=O)[O-])cc2o1 + ClCl = CC(C)(C)c1cc2c(Cl)cc([N+](=O)[O-])cc2o1 + Cl | -28.5 |
| CC(C)(C)c1cc2ccc([N+](=O)[O-])cc2o1 + O[N+](=O)[O-] = CC(C)(C)c1oc2cc([N+](=O)[O-])ccc2c1[N+](=O)[O-] + O | -22.9 |
| CC(C)(C)c1cc2ccc([N+](=O)[O-])cc2o1 + 3 [H][H] = CC(C)(C)c1cc2ccc(N)cc2o1 + 2 O | -107.6 |
| CC(C)(C)c1ccc2cc(Br)oc2c1 + ClCl = CC(C)(C)c1cc(Cl)c2cc(Br)oc2c1 + Cl | -29.7 |
| CC(C)(C)c1ccc2cc(Br)oc2c1 + C = CC + CC(C)c1ccc2cc(Br)oc2c1 | 3.9 |
| CC(C)(C)c1ccc2cc(Br)oc2c1 + ClCl = CC(C)(C)c1ccc2c(Cl)c(Br)oc2c1 + Cl | -26.2 |
| CC(C)(C)c1ccc2cc(Br)oc2c1 + Cl = CC(C)(C)c1ccc2cc(Cl)oc2c1 + Br | 0.6 |
| CC(C)(C)c1ccc2cc(Br)oc2c1 + ClCl = CC(C)(CCl)c1ccc2cc(Br)oc2c1 + Cl | -28.4 |
| CC(C)(C)c1ccc2cc(Br)oc2c1 + O[N+](=O)[O-] = CC(C)(C)c1cc2oc(Br)cc2cc1[N+](=O)[O-] + O | -22.8 |
| CC(C)(C)c1ccc2cc(Br)oc2c1 + O[N+](=O)[O-] = CC(C)(C)c1ccc2c([N+](=O)[O-])c(Br)oc2c1 + O | -25.1 |